# Calculated conformers (gas phase, atoms numbered as in the SMILES, hydrogens last, ±0.1 kcal/mol)

## C=C[C@@H](C)SC#N

{"conformer": "1", "shape": "C1-C2-C3-C4 -10°; C2-C3-S5-C6 -66°", "delta_e_kcal_per_mol": 0.00}
{"conformer": "2", "shape": "C1-C2-C3-C4 121°; C2-C3-S5-C6 -65°", "delta_e_kcal_per_mol": 0.18}
{"conformer": "3", "shape": "C1-C2-C3-C4 129°; C2-C3-S5-C6 -175°", "delta_e_kcal_per_mol": 0.28}
{"conformer": "4", "shape": "C1-C2-C3-C4 -6°; C2-C3-S5-C6 167°", "delta_e_kcal_per_mol": 0.47}
{"conformer": "5", "shape": "C1-C2-C3-C4 1°; C2-C3-S5-C6 61°", "delta_e_kcal_per_mol": 0.94}

## C=CC(C=C)SC#N

{"conformer": "1", "shape": "C1-C2-C3-C4 -5°; C2-C3-C4-C5 131°; C2-C3-S6-C7 -168°", "delta_e_kcal_per_mol": 0.00}
{"conformer": "2", "shape": "C1-C2-C3-C4 -120°; C2-C3-C4-C5 -2°; C2-C3-S6-C7 65°", "delta_e_kcal_per_mol": 0.21}
{"conformer": "3", "shape": "C1-C2-C3-C4 -122°; C2-C3-C4-C5 123°; C2-C3-S6-C7 63°", "delta_e_kcal_per_mol": 0.45}
{"conformer": "4", "shape": "C1-C2-C3-C4 -22°; C2-C3-C4-C5 125°; C2-C3-S6-C7 -59°", "delta_e_kcal_per_mol": 0.74}
{"conformer": "5", "shape": "C1-C2-C3-C4 126°; C2-C3-C4-C5 117°; C2-C3-S6-C7 70°", "delta_e_kcal_per_mol": 1.22}

## C=C[C@@H](CC(C)=O)SC#N

{"conformer": "1", "shape": "C1-C2-C3-C4 -12°; C2-C3-C4-C5 -168°; C3-C4-C5-C6 -161°; C2-C3-S8-C9 -63°", "delta_e_kcal_per_mol": 0.00}
{"conformer": "2", "shape": "C1-C2-C3-C4 120°; C2-C3-C4-C5 -168°; C3-C4-C5-C6 -162°; C2-C3-S8-C9 -62°", "delta_e_kcal_per_mol": 0.19}
{"conformer": "3", "shape": "C1-C2-C3-C4 111°; C2-C3-C4-C5 -74°; C3-C4-C5-C6 158°; C2-C3-S8-C9 -67°", "delta_e_kcal_per_mol": 0.64}
{"conformer": "4", "shape": "C1-C2-C3-C4 -16°; C2-C3-C4-C5 -69°; C3-C4-C5-C6 157°; C2-C3-S8-C9 -67°", "delta_e_kcal_per_mol": 1.00}
{"conformer": "5", "shape": "C1-C2-C3-C4 120°; C2-C3-C4-C5 -75°; C3-C4-C5-C6 164°; C2-C3-S8-C9 -175°", "delta_e_kcal_per_mol": 1.22}

## C=C[C@@H](CC)SC#N

{"conformer": "1", "shape": "C1-C2-C3-C4 134°; C2-C3-C4-C5 -64°; C2-C3-S6-C7 62°", "delta_e_kcal_per_mol": 0.00}
{"conformer": "2", "shape": "C1-C2-C3-C4 119°; C2-C3-C4-C5 -176°; C2-C3-S6-C7 -67°", "delta_e_kcal_per_mol": 0.32}
{"conformer": "3", "shape": "C1-C2-C3-C4 121°; C2-C3-C4-C5 -63°; C2-C3-S6-C7 -65°", "delta_e_kcal_per_mol": 0.37}
{"conformer": "4", "shape": "C1-C2-C3-C4 133°; C2-C3-C4-C5 -173°; C2-C3-S6-C7 63°", "delta_e_kcal_per_mol": 0.43}
{"conformer": "5", "shape": "C1-C2-C3-C4 -20°; C2-C3-C4-C5 -67°; C2-C3-S6-C7 -65°", "delta_e_kcal_per_mol": 0.93}

## C=C[C@@H](CN)SC#N

{"conformer": "1", "shape": "C1-C2-C3-C4 119°; C2-C3-C4-N5 -175°; C3-C4-N5-H15 171°; C2-C3-S6-C7 -63°", "delta_e_kcal_per_mol": 0.00}
{"conformer": "2", "shape": "C1-C2-C3-C4 135°; C2-C3-C4-N5 58°; C3-C4-N5-H15 74°; C2-C3-S6-C7 -176°", "delta_e_kcal_per_mol": 0.46}
{"conformer": "3", "shape": "C1-C2-C3-C4 113°; C2-C3-C4-N5 -65°; C3-C4-N5-H15 -174°; C2-C3-S6-C7 -61°", "delta_e_kcal_per_mol": 0.51}
{"conformer": "4", "shape": "C1-C2-C3-C4 -14°; C2-C3-C4-N5 -175°; C3-C4-N5-H15 59°; C2-C3-S6-C7 -64°", "delta_e_kcal_per_mol": 0.83}
{"conformer": "5", "shape": "C1-C2-C3-C4 -22°; C2-C3-C4-N5 -63°; C3-C4-N5-H15 54°; C2-C3-S6-C7 -63°", "delta_e_kcal_per_mol": 1.12}

## C=C[C@@H](SC#N)B(O)O

{"conformer": "1", "shape": "C1-C2-C3-S4 118°; C2-C3-S4-C5 63°; C2-C3-B7-O8 114°; C3-B7-O8-H14 -179°; C3-B7-O9-H15 -7°", "delta_e_kcal_per_mol": 0.00}
{"conformer": "2", "shape": "C1-C2-C3-S4 114°; C2-C3-S4-C5 67°; C2-C3-B7-O8 -155°; C3-B7-O8-H14 7°; C3-B7-O9-H15 179°", "delta_e_kcal_per_mol": 1.47}
{"conformer": "3", "shape": "C1-C2-C3-S4 -93°; C2-C3-S4-C5 -160°; C2-C3-B7-O8 174°; C3-B7-O8-H14 5°; C3-B7-O9-H15 180°", "delta_e_kcal_per_mol": 2.40}
{"conformer": "4", "shape": "C1-C2-C3-S4 121°; C2-C3-S4-C5 -176°; C2-C3-B7-O8 -124°; C3-B7-O8-H14 -179°; C3-B7-O9-H15 -4°", "delta_e_kcal_per_mol": 3.53}
{"conformer": "5", "shape": "C1-C2-C3-S4 112°; C2-C3-S4-C5 154°; C2-C3-B7-O8 -50°; C3-B7-O8-H14 -176°; C3-B7-O9-H15 178°", "delta_e_kcal_per_mol": 3.88}